# Isomers, calculated (isolated molecules, 298.15 K)

## C14H24S (±0.2 kcal/mol)

{"isomer": "C1CC[C@@H]2[C@@H](C1)CC[C@@H]1CCCSC[C@H]12", "delta_h_relative_to_the_lowest_isomer_listed_kcal_per_mol": 0.0}
{"isomer": "C1CC[C@@H]2[C@H](C1)CC[C@@H]1CCCSC[C@H]12", "delta_h_relative_to_the_lowest_isomer_listed_kcal_per_mol": 0.3}
{"isomer": "C1CC[C@@H]2[C@@H](C1)CC[C@H]1CCCSC[C@H]12", "delta_h_relative_to_the_lowest_isomer_listed_kcal_per_mol": 0.4}
{"isomer": "C1CC[C@@H]2[C@@H](C1)CC[C@H]1CCCSC[C@@H]12", "delta_h_relative_to_the_lowest_isomer_listed_kcal_per_mol": 4.3}

## C5H9NO (±0.17 kcal/mol)

{"isomer": "N/C=C/C=C/CO", "delta_h_relative_to_the_lowest_isomer_listed_kcal_per_mol": 0.0}
{"isomer": "N/C=C\\C=C\\CO", "delta_h_relative_to_the_lowest_isomer_listed_kcal_per_mol": 0.6}
{"isomer": "N/C=C/C=C\\CO", "delta_h_relative_to_the_lowest_isomer_listed_kcal_per_mol": 1.4}
{"isomer": "N/C=C\\C=C/CO", "delta_h_relative_to_the_lowest_isomer_listed_kcal_per_mol": 2.0}

## C16H26N5O2P (±0.3 kcal/mol)

{"isomer": "CP(C)[C@@]1(/C=N/c2ncco2)NC[C@@H]1NC(=O)NC1CCCCC1", "delta_h_relative_to_the_lowest_isomer_listed_kcal_per_mol": 0.0}
{"isomer": "CP(C)[C@@]1(/C=N/c2ncco2)NC[C@H]1NC(=O)NC1CCCCC1", "delta_h_relative_to_the_lowest_isomer_listed_kcal_per_mol": 0.3}
{"isomer": "CP(C)[C@@]1(/C=N\\c2ncco2)NC[C@@H]1NC(=O)NC1CCCCC1", "delta_h_relative_to_the_lowest_isomer_listed_kcal_per_mol": 2.2}
{"isomer": "CP(C)[C@@]1(/C=N\\c2ncco2)NC[C@H]1NC(=O)NC1CCCCC1", "delta_h_relative_to_the_lowest_isomer_listed_kcal_per_mol": 6.1}

## C4H9ClSi (±0.16 kcal/mol)

{"isomer": "[SiH3]C/C=C/CCl", "delta_h_relative_to_the_lowest_isomer_listed_kcal_per_mol": 0.0}
{"isomer": "[SiH3]C/C=C\\CCl", "delta_h_relative_to_the_lowest_isomer_listed_kcal_per_mol": 0.9}

## C7H12O (±0.18 kcal/mol)

{"isomer": "C[C@@H]1CC[C@H]1[C@H]1CO1", "delta_h_relative_to_the_lowest_isomer_listed_kcal_per_mol": 0.0}
{"isomer": "C[C@@H]1CC[C@H]1[C@@H]1CO1", "delta_h_relative_to_the_lowest_isomer_listed_kcal_per_mol": 0.1}
{"isomer": "C[C@@H]1CC[C@@H]1[C@@H]1CO1", "delta_h_relative_to_the_lowest_isomer_listed_kcal_per_mol": 1.4}
{"isomer": "C[C@@H]1CC[C@@H]1[C@H]1CO1", "delta_h_relative_to_the_lowest_isomer_listed_kcal_per_mol": 1.9}

## C6H9F (±0.17 kcal/mol)

{"isomer": "C=CC/C=C/CF", "delta_h_relative_to_the_lowest_isomer_listed_kcal_per_mol": 0.0}
{"isomer": "C=CC/C=C\\CF", "delta_h_relative_to_the_lowest_isomer_listed_kcal_per_mol": 1.7}

## C9H12ClN (±0.2 kcal/mol)

{"isomer": "N#CC[C@@H]1C=CCC[C@H]1CCl", "delta_h_relative_to_the_lowest_isomer_listed_kcal_per_mol": 0.0}
{"isomer": "N#CC[C@@H]1C=CCC[C@@H]1CCl", "delta_h_relative_to_the_lowest_isomer_listed_kcal_per_mol": 0.8}

## C14H20BClO2S (±0.3 kcal/mol)

{"isomer": "C[C@@H]1C[C@H](Cl)CC[C@@H](Cc2cccc(B(O)O)c2)S1", "delta_h_relative_to_the_lowest_isomer_listed_kcal_per_mol": 0.0}
{"isomer": "C[C@@H]1C[C@@H](Cl)CC[C@@H](Cc2cccc(B(O)O)c2)S1", "delta_h_relative_to_the_lowest_isomer_listed_kcal_per_mol": 0.6}
{"isomer": "C[C@@H]1C[C@@H](Cl)CC[C@H](Cc2cccc(B(O)O)c2)S1", "delta_h_relative_to_the_lowest_isomer_listed_kcal_per_mol": 0.7}
{"isomer": "C[C@@H]1C[C@H](Cl)CC[C@H](Cc2cccc(B(O)O)c2)S1", "delta_h_relative_to_the_lowest_isomer_listed_kcal_per_mol": 2.1}